## Vibrations of COC[SiH2]c1ccc(C#N)cc1, C9H11NOSi (calculated, isolated molecules, harmonic)

Frequencies (harmonic, cm-1): 21, 48, 72, 84, 125, 140, 181, 214, 237, 259, 338, 383, 396, 429, 542, 554, 564, 570, 651, 690, 706, 754, 790, 825, 846, 867, 904, 953, 970, 983, 999, 1043, 1125, 1132, 1157, 1183, 1204, 1213, 1227, 1241, 1287, 1330, 1342, 1420, 1469, 1488, 1498, 1516, 1534, 1588, 1647, 2243, 2256, 2280, 2967, 3000, 3007, 3059, 3140, 3177, 3188, 3207, 3208
Zero-point energy: 110.8 kcal/mol
Entropy at 298.15 K (vibrations below 60 cm^-1 counted as 60): 472.4 J/(mol K)
Rotational constants (GHz): 1.795, 0.372, 0.322